Enthalpies of homolysis (calculated, gas phase, 298.15 K, from a machine-learned potential, ±2 kJ/mol)

**CC(=O)NC1CC([N+](=O)[O-])C(=O)O1**

| bond | radicals formed | enthalpy of homolysis (kJ/mol) |
| --- | --- | --- |
| N-H | CC(=O)[N]C1CC([N+](=O)[O-])C(=O)O1 + hydrogen atom, [H] | 458.2 |
| C-H | CC(=O)NC1[CH]C([N+](=O)[O-])C(=O)O1 + hydrogen atom, [H] | 418.6 |
| C-N | CC([NH])=O + O=C1O[CH]CC1[N+](=O)[O-] | 415.9 |
| C-H | [CH2]C(=O)NC1CC([N+](=O)[O-])C(=O)O1 + hydrogen atom, [H] | 412.2 |
| C-H | CC(=O)N[C]1CC([N+](=O)[O-])C(=O)O1 + hydrogen atom, [H] | 409.6 |
| C-H | CC(=O)NC1C[C]([N+](=O)[O-])C(=O)O1 + hydrogen atom, [H] | 408.5 |
| C-N | acetyl radical, C[C]=O + [NH]C1CC([N+](=O)[O-])C(=O)O1 | 408.1 |
| C-C | methyl radical, [CH3] + O=[C]NC1CC([N+](=O)[O-])C(=O)O1 | 378.0 |
| C-N | CC(=O)NC1C[CH]C(=O)O1 + O=[N+][O-] | 218.4 |

**CC(=O)NC1CC(c2ccccc2)C(=O)O1**

| bond | radicals formed | enthalpy of homolysis (kJ/mol) |
| --- | --- | --- |
| C-H | CC(=O)NC1CC(c2cc[c]cc2)C(=O)O1 + hydrogen atom, [H] | 473.8 |
| C-H | CC(=O)NC1CC(c2c[c]ccc2)C(=O)O1 + hydrogen atom, [H] | 472.1 |
| C-H | CC(=O)NC1CC(c2[c]cccc2)C(=O)O1 + hydrogen atom, [H] | 467.1 |
| N-H | CC(=O)[N]C1CC(c2ccccc2)C(=O)O1 + hydrogen atom, [H] | 456.5 |
| C-H | CC(=O)NC1[CH]C(c2ccccc2)C(=O)O1 + hydrogen atom, [H] | 419.5 |
| C-H | [CH2]C(=O)NC1CC(c2ccccc2)C(=O)O1 + hydrogen atom, [H] | 412.0 |
| C-N | CC([NH])=O + O=C1O[CH]CC1c1ccccc1 | 406.6 |
| C-C | CC(=O)NC1C[CH]C(=O)O1 + phenyl radical, [c]1ccccc1 | 405.8 |
| C-N | acetyl radical, C[C]=O + [NH]C1CC(c2ccccc2)C(=O)O1 | 400.7 |
| C-H | CC(=O)N[C]1CC(c2ccccc2)C(=O)O1 + hydrogen atom, [H] | 399.2 |
| C-C | methyl radical, [CH3] + O=[C]NC1CC(c2ccccc2)C(=O)O1 | 374.2 |
| C-H | CC(=O)NC1C[C](c2ccccc2)C(=O)O1 + hydrogen atom, [H] | 342.0 |

**CC(=O)NC1CC(c2ccccc2)OC1=O**

| bond | radicals formed | enthalpy of homolysis (kJ/mol) |
| --- | --- | --- |
| C-H | CC(=O)NC1CC(c2cc[c]cc2)OC1=O + hydrogen atom, [H] | 473.1 |
| C-H | CC(=O)NC1CC(c2[c]cccc2)OC1=O + hydrogen atom, [H] | 472.5 |
| C-H | CC(=O)NC1CC(c2c[c]ccc2)OC1=O + hydrogen atom, [H] | 472.1 |
| N-H | CC(=O)[N]C1CC(c2ccccc2)OC1=O + hydrogen atom, [H] | 453.9 |
| C-C | CC(=O)NC1C[CH]OC1=O + phenyl radical, [c]1ccccc1 | 428.4 |
| C-H | CC(=O)NC1[CH]C(c2ccccc2)OC1=O + hydrogen atom, [H] | 426.9 |
| C-H | [CH2]C(=O)NC1CC(c2ccccc2)OC1=O + hydrogen atom, [H] | 411.6 |
| C-N | acetyl radical, C[C]=O + [NH]C1CC(c2ccccc2)OC1=O | 407.0 |
| C-N | CC([NH])=O + O=C1[CH]CC(c2ccccc2)O1 | 385.0 |
| C-C | methyl radical, [CH3] + O=[C]NC1CC(c2ccccc2)OC1=O | 375.6 |
| C-H | CC(=O)NC1C[C](c2ccccc2)OC1=O + hydrogen atom, [H] | 358.1 |
| C-H | CC(=O)N[C]1CC(c2ccccc2)OC1=O + hydrogen atom, [H] | 355.3 |

**CC(=O)OC1CC(C#N)OC1=O**

| bond | radicals formed | enthalpy of homolysis (kJ/mol) |
| --- | --- | --- |
| C-C | CC(=O)OC1C[CH]OC1=O + [C]#N | 470.6 |
| C-O | acetyl radical, C[C]=O + N#CC1CC([O])C(=O)O1 | 421.0 |
| C-H | CC(=O)OC1[CH]C(C#N)OC1=O + hydrogen atom, [H] | 418.3 |
| C-H | [CH2]C(=O)OC1CC(C#N)OC1=O + hydrogen atom, [H] | 414.9 |
| C-C | methyl radical, [CH3] + N#CC1CC(O[C]=O)C(=O)O1 | 405.3 |
| C-H | CC(=O)O[C]1CC(C#N)OC1=O + hydrogen atom, [H] | 389.3 |
| C-H | CC(=O)OC1C[C](C#N)OC1=O + hydrogen atom, [H] | 371.5 |
| C-O | CC([O])=O + N#CC1C[CH]C(=O)O1 | 339.4 |